Computed bond dissociation enthalpy by substituent (gas phase, 298.15 K, machine-learned potential, ±0.02 eV)

substituent,molecule,product,bond dissociation enthalpy (eV)
phenyl,O=CCOc1cccc(-c2ccccc2)c1,[O]CC=O + [c]1cccc(-c2ccccc2)c1,4.410
acetyl,CC(=O)c1cccc(OCC=O)c1,CC(=O)c1c[c]ccc1 + [O]CC=O,4.421
amino,Nc1cccc(OCC=O)c1,Nc1c[c]ccc1 + [O]CC=O,4.412
H,O=CCOc1ccccc1,[O]CC=O + [c]1ccccc1,4.393
nitro,O=CCOc1cccc([N+](=O)[O-])c1,[O]CC=O + O=[N+]([O-])c1c[c]ccc1,4.415
carboxy,O=CCOc1cccc(C(=O)O)c1,[O]CC=O + O=C(O)c1c[c]ccc1,4.400
vinyl,C=Cc1cccc(OCC=O)c1,C=Cc1c[c]ccc1 + [O]CC=O,4.409
ethynyl,C#Cc1cccc(OCC=O)c1,C#Cc1c[c]ccc1 + [O]CC=O,4.401
hydroxymethyl,O=CCOc1cccc(CO)c1,[O]CC=O + OCc1c[c]ccc1,4.408
methylsulfonyl,CS(=O)(=O)c1cccc(OCC=O)c1,CS(=O)(=O)c1c[c]ccc1 + [O]CC=O,4.417
tert-butyl,CC(C)(C)c1cccc(OCC=O)c1,CC(C)(C)c1c[c]ccc1 + [O]CC=O,4.408
ethyl,CCc1cccc(OCC=O)c1,CCc1c[c]ccc1 + [O]CC=O,4.402
bromo,O=CCOc1cccc(Br)c1,[O]CC=O + Brc1c[c]ccc1,4.392
fluoro,O=CCOc1cccc(F)c1,[O]CC=O + Fc1c[c]ccc1,4.397
hydroxy,O=CCOc1cccc(O)c1,[O]CC=O + Oc1c[c]ccc1,4.410
mercapto,O=CCOc1cccc(S)c1,[O]CC=O + Sc1c[c]ccc1,4.395
methylthio,CSc1cccc(OCC=O)c1,CSc1c[c]ccc1 + [O]CC=O,4.402
trifluoromethyl,O=CCOc1cccc(C(F)(F)F)c1,[O]CC=O + FC(F)(F)c1c[c]ccc1,4.411
benzyl,O=CCOc1cccc(Cc2ccccc2)c1,[O]CC=O + [c]1cccc(Cc2ccccc2)c1,4.421
acetamido,CC(=O)Nc1cccc(OCC=O)c1,CC(=O)Nc1c[c]ccc1 + [O]CC=O,4.436
aminomethyl,NCc1cccc(OCC=O)c1,NCc1c[c]ccc1 + [O]CC=O,4.397
acetoxy,CC(=O)Oc1cccc(OCC=O)c1,CC(=O)Oc1c[c]ccc1 + [O]CC=O,4.410
isopropyl,CC(C)c1cccc(OCC=O)c1,CC(C)c1c[c]ccc1 + [O]CC=O,4.409
cyano,N#Cc1cccc(OCC=O)c1,N#Cc1c[c]ccc1 + [O]CC=O,4.404
dimethylamino,CN(C)c1cccc(OCC=O)c1,CN(C)c1c[c]ccc1 + [O]CC=O,4.413
chloro,O=CCOc1cccc(Cl)c1,[O]CC=O + Clc1c[c]ccc1,4.394
methoxy,COc1cccc(OCC=O)c1,COc1c[c]ccc1 + [O]CC=O,4.408
cyclopropyl,O=CCOc1cccc(C2CC2)c1,[O]CC=O + [c]1cccc(C2CC2)c1,4.401
methoxycarbonyl,COC(=O)c1cccc(OCC=O)c1,COC(=O)c1c[c]ccc1 + [O]CC=O,4.403
formyl,O=CCOc1cccc(C=O)c1,[O]CC=O + O=Cc1c[c]ccc1,4.422
carbamoyl,NC(=O)c1cccc(OCC=O)c1,NC(=O)c1c[c]ccc1 + [O]CC=O,4.426
methyl,Cc1cccc(OCC=O)c1,Cc1c[c]ccc1 + [O]CC=O,4.398

substituent,molecule,product,bond dissociation enthalpy (eV)
dimethoxyphosphoryloxy,COP(=O)(OC)OCCCO,COP(=O)(OC)O[CH]CCO + [H],4.304
oxiranyl,OCCCC1CO1,OCC[CH]C1CO1 + [H],4.280
2-thienyl,OCCCc1cccs1,OCC[CH]c1cccs1 + [H],3.711
methoxy,COCCCO,CO[CH]CCO + [H],4.149
4-(trifluoromethyl)phenyl,OCCCc1ccc(C(F)(F)F)cc1,OCC[CH]c1ccc(C(F)(F)F)cc1 + [H],3.855
H,CCCO (1-propanol),[CH2]CCO + [H],4.402
amino,NCCCO,N[CH]CCO + [H],4.065
bromo,OCCCBr,OCC[CH]Br + [H],4.314
tert-butyl,CC(C)(C)CCCO,CC(C)(C)[CH]CCO + [H],4.279
cyano,N#CCCCO,N#C[CH]CCO + [H],4.065
chloro,OCCCCl,OCC[CH]Cl + [H],4.262
4-chlorophenyl,OCCCc1ccc(Cl)cc1,OCC[CH]c1ccc(Cl)cc1 + [H],3.796
dimethylamino,CN(C)CCCO,CN(C)[CH]CCO + [H],4.042
fluoromethyl,OCCCCF,OCC[CH]CF + [H],4.263
methyl,CCCCO (1-butanol),C[CH]CCO + [H],4.268
mercapto,OCCCS,OCC[CH]S + [H],4.056
methoxycarbonyl,COC(=O)CCCO,COC(=O)[CH]CCO + [H],4.079
hydroxy,OCCCO,O[CH]CCO + [H],4.053
carbamoyl,NC(=O)CCCO,NC(=O)[CH]CCO + [H],4.074
dihydroxyboryl,OCCCB(O)O,OCC[CH]B(O)O + [H],4.128
phenyl,OCCCc1ccccc1,OCC[CH]c1ccccc1 + [H],3.819
ethyl,CCCCCO,CC[CH]CCO + [H],4.275
carboxy,O=C(O)CCCO,O=C(O)[CH]CCO + [H],4.082
nitroamino,O=[N+]([O-])NCCCO,O=[N+]([O-])N[CH]CCO + [H],4.016
acetamido,CC(=O)NCCCO,CC(=O)N[CH]CCO + [H],3.986
methylsulfonyl,CS(=O)(=O)CCCO,CS(=O)(=O)[CH]CCO + [H],4.324
methylthio,CSCCCO,CS[CH]CCO + [H],4.015
methylsulfonyloxy,CS(=O)(=O)OCCCO,CS(=O)(=O)O[CH]CCO + [H],4.341
vinyl,C=CCCCO,C=C[CH]CCO + [H],3.728
trifluoromethyl,OCCCC(F)(F)F,OCC[CH]C(F)(F)F + [H],4.433
trimethylsilyl,C[Si](C)(C)CCCO,C[Si](C)(C)[CH]CCO + [H],4.215
nitro,O=[N+]([O-])CCCO,O=[N+]([O-])[CH]CCO + [H],4.201
ethynyl,C#CCCCO,C#C[CH]CCO + [H],3.832
acetoxy,CC(=O)OCCCO,CC(=O)O[CH]CCO + [H],4.367
benzyl,OCCCCc1ccccc1,OCC[CH]Cc1ccccc1 + [H],4.261
acetyl,CC(=O)CCCO,CC(=O)[CH]CCO + [H],3.982
2-furyl,OCCCc1ccco1,OCC[CH]c1ccco1 + [H],3.718
hydroxymethyl,OCCCCO,OC[CH]CCO + [H],4.283
isopropyl,CC(C)CCCO,CC(C)[CH]CCO + [H],4.280
propargyl,C#CCCCCO,C#CC[CH]CCO + [H],4.296

substituent,molecule,product,bond dissociation enthalpy (eV)
methoxycarbonyl,COC(=O)CC(N)CN,COC(=O)C[CH]N + [CH2]N,3.317
cyclopropyl,NCC(N)CC1CC1,[CH2]N + N[CH]CC1CC1,3.324
vinyl,C=CCC(N)CN,C=CC[CH]N + [CH2]N,3.317
ethyl,CCCC(N)CN,CCC[CH]N + [CH2]N,3.340
carboxy,NCC(N)CC(=O)O,[CH2]N + N[CH]CC(=O)O,3.380
acetamido,CC(=O)NCC(N)CN,CC(=O)NC[CH]N + [CH2]N,3.342
tert-butyl,CC(C)(C)CC(N)CN,CC(C)(C)C[CH]N + [CH2]N,3.240
phenyl,NCC(N)Cc1ccccc1,[CH2]N + N[CH]Cc1ccccc1,3.320
methylsulfonyl,CS(=O)(=O)CC(N)CN,CS(=O)(=O)C[CH]N + [CH2]N,3.203
formyl,NCC(N)CC=O,[CH2]N + N[CH]CC=O,3.326
chloro,NCC(N)CCl,[CH2]N + N[CH]CCl,3.213
methyl,CCC(N)CN,CC[CH]N + [CH2]N,3.321
methylthio,CSCC(N)CN,CSC[CH]N + [CH2]N,3.237
isopropyl,CC(C)CC(N)CN,CC(C)C[CH]N + [CH2]N,3.288
H,CC(N)CN,C[CH]N + [CH2]N,3.328
hydroxy,NCC(N)CO,[CH2]N + N[CH]CO,3.398
hydroxymethyl,NCC(N)CCO,[CH2]N + N[CH]CCO,3.374
fluoro,NCC(N)CF,[CH2]N + N[CH]CF,3.267
mercapto,NCC(N)CS,[CH2]N + N[CH]CS,3.265
amino,NCC(N)CN,[CH2]N + N[CH]CN,3.251
ethynyl,C#CCC(N)CN,C#CC[CH]N + [CH2]N,3.354
acetoxy,CC(=O)OCC(N)CN,CC(=O)OC[CH]N + [CH2]N,3.228
acetyl,CC(=O)CC(N)CN,CC(=O)C[CH]N + [CH2]N,3.304
aminomethyl,NCCC(N)CN,N[CH]CCN + [CH2]N,3.339
carbamoyl,NCC(N)CC(N)=O,[CH2]N + N[CH]CC(N)=O,3.368
cyano,N#CCC(N)CN,N#CC[CH]N + [CH2]N,3.355
methoxy,COCC(N)CN,COC[CH]N + [CH2]N,3.315
benzyl,NCC(N)CCc1ccccc1,[CH2]N + N[CH]CCc1ccccc1,3.331
bromo,NCC(N)CBr,[CH2]N + N[CH]CBr,3.083
trifluoromethyl,NCC(N)CC(F)(F)F,[CH2]N + N[CH]CC(F)(F)F,3.293
nitro,NCC(N)C[N+](=O)[O-],[CH2]N + N[CH]C[N+](=O)[O-],3.244
dimethylamino,CN(C)CC(N)CN,CN(C)C[CH]N + [CH2]N,3.242